Enthalpies of isomers, computed (isolated molecules, 298.15 K)

C5H7FN2S (±1.7 kJ/mol)

| isomer | enthalpy above the lowest of these (kJ/mol) |
| --- | --- |
| CN(C)c1nc(F)cs1 | 0 |
| C#CCNC(=S)NCF | 124 |

C10H14BN5O4 (±1.3 kJ/mol)

| isomer | enthalpy above the lowest of these (kJ/mol) |
| --- | --- |
| CCO/C(=N/O)c1c(NC)c(B(O)O)cc2[nH]nnc12 | 0 |
| CCO/C(=N\O)c1c(NC)c(B(O)O)cc2[nH]nnc12 | 12 |

C10H16O4S3 (±1.1 kJ/mol)

| isomer | enthalpy above the lowest of these (kJ/mol) |
| --- | --- |
| CS(=O)(=O)[C@@]12C[C@H]3OCOC[C@H]3[C@@H]1CSCS2 | 0 |
| CS(=O)(=O)[C@@]12C[C@H]3OCOC[C@@H]3[C@@H]1CSCS2 | 31 |
| CS(=O)(=O)[C@@]12C[C@H]3OCOC[C@@H]3[C@H]1CSCS2 | 44 |
| CS(=O)(=O)[C@@]12C[C@@H]3OCOC[C@H]3[C@H]1CSCS2 | 81 |

C14H22O4 (±1.2 kJ/mol)

| isomer | enthalpy above the lowest of these (kJ/mol) |
| --- | --- |
| COC(=O)[C@@]1(OC[C@@H]2CC[C@@H]3CC[C@@H]32)CCOC1 | 0 |
| COC(=O)[C@@]1(OC[C@@H]2CC[C@H]3CC[C@H]32)CCOC1 | 2 |
| COC(=O)[C@@]1(OC[C@@H]2CC[C@@H]3CC[C@H]32)CCOC1 | 85 |
| COC(=O)[C@@]1(OC[C@@H]2CC[C@H]3CC[C@@H]32)CCOC1 | 86 |

C6H4O4 (±1.9 kJ/mol)

| isomer | enthalpy above the lowest of these (kJ/mol) |
| --- | --- |
| O=Cc1ccc(C(=O)O)o1 | 0 |
| O=C(O)c1cc(=O)cco1 | 2 |
| O=C1C=C([C@@H]2CO2)C(=O)O1 | 78 |
| C#CC(=O)C(=O)OC(C)=O | 153 |
| C#CCC(=O)C(=O)C(=O)O | 169 |

C3H5BO4S (±1.7 kJ/mol)

| isomer | enthalpy above the lowest of these (kJ/mol) |
| --- | --- |
| O=C(S)CC(=O)B(O)O | 0 |
| CSC(=O)C(=O)B(O)O | 4 |

C10H21NOSi (±1 kJ/mol)

| isomer | enthalpy above the lowest of these (kJ/mol) |
| --- | --- |
| CN(C)[C@@H]1CC[C@H]([Si](C)(C)C)C1=O | 0 |
| CN(C)[C@@H]1CC[C@@H]([Si](C)(C)C)C1=O | 1 |

C6H9BrO2 (±0.8 kJ/mol)

| isomer | enthalpy above the lowest of these (kJ/mol) |
| --- | --- |
| CC[C@@H]1C[C@@H](Br)C(=O)O1 | 0 |
| CC[C@@H]1C[C@H](Br)C(=O)O1 | 5 |